Computed conformers (isolated molecules, atoms numbered as in the SMILES, hydrogens last, ±0.004 eV)

CC(=O)OC(C)(O)O

conformer: shape, energy above the lowest (eV)
1: C1-C2-O4-C5 -180°; C2-O4-C5-C6 -180°; O4-C5-O7-H15 -65°; O4-C5-O8-H16 64°; hydrogen bond O7-H···O3 2.11 Å; hydrogen bond O8-H···O3 2.10 Å, 0.000
2: C1-C2-O4-C5 -177°; C2-O4-C5-C6 180°; O4-C5-O7-H15 64°; O4-C5-O8-H16 -66°; hydrogen bond O7-H···O3 2.09 Å; hydrogen bond O8-H···O3 2.12 Å, 0.001
3: C1-C2-O4-C5 178°; C2-O4-C5-C6 -74°; O4-C5-O7-H15 -76°; O4-C5-O8-H16 -58°; hydrogen bond O8-H···O3 1.92 Å, 0.036

CC(=O)OC(O)(O)CF

1: C1-C2-O4-C5 -175°; C2-O4-C5-O6 -52°; O4-C5-O6-H13 59°; O4-C5-O7-H14 69°; O4-C5-C8-F9 -70°; hydrogen bond O6-H···O3 1.93 Å, 0.000
2: C1-C2-O4-C5 -179°; C2-O4-C5-O6 -65°; O4-C5-O6-H13 68°; O4-C5-O7-H14 -62°; O4-C5-C8-F9 -59°; hydrogen bond O6-H···O3 2.16 Å; hydrogen bond O7-H···O3 2.09 Å, 0.007
3: C1-C2-O4-C5 175°; C2-O4-C5-O6 54°; O4-C5-O6-H13 -54°; O4-C5-O7-H14 -69°; O4-C5-C8-F9 -50°; hydrogen bond O6-H···O3 1.93 Å, 0.020
4: C1-C2-O4-C5 -180°; C2-O4-C5-O6 64°; O4-C5-O6-H13 -69°; O4-C5-O7-H14 68°; O4-C5-C8-F9 179°; hydrogen bond O6-H···O3 2.15 Å; hydrogen bond O7-H···O3 2.14 Å, 0.045
5: C1-C2-O4-C5 178°; C2-O4-C5-O6 168°; O4-C5-O6-H13 71°; O4-C5-O7-H14 -54°; O4-C5-C8-F9 -63°; hydrogen bond O7-H···O3 1.93 Å, 0.049

CC(=O)OC(O)(O)CN(C)C

1: C1-C2-O4-C5 -173°; C2-O4-C5-O6 -55°; O4-C5-O6-H15 61°; O4-C5-O7-H16 91°; O4-C5-C8-N9 -81°; hydrogen bond O6-H···O3 1.94 Å; hydrogen bond O7-H···N9 2.00 Å, 0.000
2: C1-C2-O4-C5 175°; C2-O4-C5-O6 54°; O4-C5-O6-H15 -65°; O4-C5-O7-H16 -140°; O4-C5-C8-N9 155°; hydrogen bond O6-H···O3 1.98 Å; hydrogen bond O7-H···N9 2.00 Å, 0.003
3: C1-C2-O4-C5 -166°; C2-O4-C5-O6 -64°; O4-C5-O6-H15 58°; O4-C5-O7-H16 73°; O4-C5-C8-N9 28°; hydrogen bond O6-H···O3 1.99 Å, 0.084
4: C1-C2-O4-C5 173°; C2-O4-C5-O6 -177°; O4-C5-O6-H15 72°; O4-C5-O7-H16 131°; O4-C5-C8-N9 -148°; hydrogen bond O7-H···N9 1.93 Å, 0.118
5: C1-C2-O4-C5 -179°; C2-O4-C5-O6 63°; O4-C5-O6-H15 -65°; O4-C5-O7-H16 64°; O4-C5-C8-N9 179°; hydrogen bond O6-H···O3 2.11 Å; hydrogen bond O7-H···O3 2.10 Å, 0.151

CC(=O)OC(O)(O)CO

1: C1-C2-O4-C5 170°; C2-O4-C5-O6 -68°; O4-C5-O6-H13 114°; O4-C5-O7-H14 60°; O4-C5-C8-O9 -98°; hydrogen bond O6-H···O9 1.97 Å; hydrogen bond O9-H···O3 1.88 Å, 0.000
2: C1-C2-O4-C5 180°; C2-O4-C5-O6 -65°; O4-C5-O6-H13 65°; O4-C5-O7-H14 -62°; O4-C5-C8-O9 -65°; hydrogen bond O6-H···O3 2.15 Å; hydrogen bond O7-H···O3 2.07 Å, 0.017
3: C1-C2-O4-C5 175°; C2-O4-C5-O6 53°; O4-C5-O6-H13 -62°; O4-C5-O7-H14 -78°; O4-C5-C8-O9 66°; hydrogen bond O6-H···O3 1.96 Å; hydrogen bond O7-H···O9 2.20 Å, 0.020
4: C1-C2-O4-C5 -174°; C2-O4-C5-O6 -55°; O4-C5-O6-H13 56°; O4-C5-O7-H14 69°; O4-C5-C8-O9 56°; hydrogen bond O6-H···O3 1.93 Å, 0.037
5: C1-C2-O4-C5 173°; C2-O4-C5-O6 54°; O4-C5-O6-H13 -60°; O4-C5-O7-H14 -77°; O4-C5-C8-O9 71°; hydrogen bond O6-H···O3 1.94 Å; hydrogen bond O7-H···O9 2.10 Å, 0.097